Enthalpies of isomers of C11H10N2O5, calculated (gas phase, 298.15 K, ±1.2 kJ/mol)

isomer,relative enthalpy (kJ/mol)
NC(=O)[C@@H](O)/C=C\C(=O)c1ccc([N+](=O)[O-])cc1,0.0
NC(=O)[C@@H](O)/C=C/C(=O)c1ccc([N+](=O)[O-])cc1,12.9